**Vibrations of FC(F)(F)OCSc1cocc1CCCc1ccc[nH]1, C13H14F3NO2S, computed (isolated molecules, harmonic)**

Harmonic vibrations (cm^-1): 17, 22, 33, 36, 46, 62, 90, 98, 113, 153, 177, 204, 219, 228, 253, 319, 335, 381, 397, 437, 440, 459, 495, 510, 605, 617, 623, 626, 632, 661, 665, 674, 715, 732, 779, 788, 801, 805, 824, 869, 879, 884, 891, 897, 957, 961, 1007, 1042, 1054, 1066, 1072, 1076, 1104, 1120, 1138, 1161, 1186, 1192, 1236, 1246, 1249, 1257, 1272, 1285, 1301, 1307, 1316, 1338, 1369, 1380, 1389, 1402, 1444, 1472, 1488, 1492, 1494, 1509, 1516, 1554, 1621, 1631, 3024, 3030, 3050, 3066, 3068, 3081, 3105, 3139, 3242, 3254, 3272, 3279, 3283, 3655
Zero-point energy: 680 kJ/mol
Entropy at 298.15 K (vibrations below 60 cm^-1 counted as 60): 594.4 J/(mol K)
Rotational constants (GHz): 0.369, 0.276, 0.193